# Calculated conformers of CS[C@@H]1C[C@@H](S)CCC[C@](C#N)(/C=N\O)C1 (gas phase, atoms numbered as in the SMILES, hydrogens last, ±0.1 kcal/mol)

conformer: shape | relative energy (kcal/mol)
- 1: C1-S2-C3-C4 -60°; C4-C5-S6-H24 -179°; C9-C10-C13-N14 166°; C13-N14-O15-H32 -177° | 0.00
- 2: C1-S2-C3-C4 -73°; C4-C5-S6-H24 -60°; C9-C10-C13-N14 68°; C13-N14-O15-H32 176° | 0.24
- 3: C1-S2-C3-C4 -166°; C4-C5-S6-H24 -58°; C9-C10-C13-N14 69°; C13-N14-O15-H32 176° | 0.60
- 4: C1-S2-C3-C4 -170°; C4-C5-S6-H24 62°; C9-C10-C13-N14 169°; C13-N14-O15-H32 -176° | 2.04
- 5: C1-S2-C3-C4 -170°; C4-C5-S6-H24 -173°; C9-C10-C13-N14 168°; C13-N14-O15-H32 -176° | 2.21